Isomers (computed, isolated molecules, 298.15 K, machine-learned potential, ±0.6 kcal/mol):

C11H13N2O3P

isomer	enthalpy above the lowest of these (kcal/mol)
CP(C)[C@H]1C(=O)N[C@@H]1c1ccc([N+](=O)[O-])cc1	0.0
CP(C)CC(=O)/N=C/c1ccc([N+](=O)[O-])cc1	1.6
CP(C)C[C@](O)(C#N)c1ccc([N+](=O)[O-])cc1	5.5

C5H5F2NO3

isomer	enthalpy above the lowest of these (kcal/mol)
O=C1NC(=O)[C@H](C(F)F)[C@H]1O	0.0
O=C(O)[C@H]1NC(=O)[C@@H]1C(F)F	13.7
CC(=O)NC(=O)C(=O)C(F)F	15.1
NC(=O)C(=O)CC(=O)C(F)F	17.1